Conformers, computed (gas phase, atoms numbered as in the SMILES, hydrogens last, machine-learned potential, ±0.1 kcal/mol)

**CN[C@@H]1CC[C@@H]2[C@H](C#N)C[C@H](C)[C@@]2(C(F)(F)F)C1**

conformer: shape, energy above the lowest (kcal/mol)
1: C1-N2-C3-C4 -172°; C11-C13-C14-F15 82°; N2 on C3 axial; C7 on C6 equatorial; C11 on C13 equatorial; C14 on C13 axial, 0.00
2: C1-N2-C3-C4 -71°; C11-C13-C14-F15 -40°; N2 on C3 axial; C7 on C6 equatorial; C11 on C13 equatorial; C14 on C13 axial, 0.39
3: C1-N2-C3-C4 -74°; C11-C13-C14-F15 -48°, 0.75
4: C1-N2-C3-C4 -176°; C11-C13-C14-F15 -49°, 0.79
5: C1-N2-C3-C4 -74°; C11-C13-C14-F15 -31°; N2 on C3 axial; C7 on C6 equatorial; C11 on C13 equatorial; C14 on C13 axial, 0.98

**C[Si](C)(C)[C@@H]1[C@@H]2SCCC[C@H]2OC[C@H]1Cl**

1: C1-Si2-C5-C6 159°; Si2 on C5 axial; S7 on C6 equatorial; C10 on C11 equatorial; Cl15 on C14 axial; C5 on C6 equatorial; O12 on C11 equatorial, 0.00
2: C1-Si2-C5-C6 -54°, 5.39
3: C1-Si2-C5-C6 35°, 5.67
4: C1-Si2-C5-C6 161°, 5.74
5: C1-Si2-C5-C6 82°, 6.03

**C[Si](C)(C)[C@@H]1[C@H]2SCCC[C@@H]2OC[C@@H]1Cl**

1: C1-Si2-C5-C6 35°; Si2 on C5 equatorial; S7 on C6 equatorial; C10 on C11 equatorial; Cl15 on C14 axial; C5 on C6 equatorial; O12 on C11 equatorial, 0.00
2: C1-Si2-C5-C6 157°, 5.35
3: C1-Si2-C5-C6 168°, 6.96

**CS[C@@H](F)CC1CC1**

1: C1-S2-C3-F4 65°; S2-C3-C5-C6 178°; C3-C5-C6-C7 -152°, 0.00
2: C1-S2-C3-F4 68°; S2-C3-C5-C6 71°; C3-C5-C6-C7 80°, 0.12
3: C1-S2-C3-F4 -70°; S2-C3-C5-C6 62°; C3-C5-C6-C7 82°, 0.59
4: C1-S2-C3-F4 61°; S2-C3-C5-C6 65°; C3-C5-C6-C7 -162°, 0.68
5: C1-S2-C3-F4 -67°; S2-C3-C5-C6 174°; C3-C5-C6-C7 -151°, 0.82

**O=C(/C=C/[C@@H](O)CCO)[C@@H]1CO1**

1: O1-C2-C3-C4 0°; C3-C4-C5-O6 -9°; C4-C5-O6-H16 -63°; C4-C5-C7-C8 176°; C5-C7-C8-O9 74°; hydrogen bond O9-H···O6 2.01 Å, 0.00
2: O1-C2-C3-C4 4°; C3-C4-C5-O6 135°; C4-C5-O6-H16 160°; C4-C5-C7-C8 172°; C5-C7-C8-O9 64°; hydrogen bond O6-H···O9 1.94 Å, 0.79
3: O1-C2-C3-C4 171°; C3-C4-C5-O6 -5°; C4-C5-O6-H16 84°; C4-C5-C7-C8 -56°; C5-C7-C8-O9 -60°; hydrogen bond O6-H···O9 1.94 Å, 1.36
4: O1-C2-C3-C4 -145°; C3-C4-C5-O6 -5°; C4-C5-O6-H16 -62°; C4-C5-C7-C8 -50°; C5-C7-C8-O9 89°; hydrogen bond O9-H···O12 2.13 Å, 2.30
5: O1-C2-C3-C4 4°; C3-C4-C5-O6 -133°; C4-C5-O6-H16 58°; C4-C5-C7-C8 -172°; C5-C7-C8-O9 -51°, 2.53

**O=C(/C=C\[C@@H](O)CCO)[C@@H]1CO1**

1: O1-C2-C3-C4 16°; C3-C4-C5-O6 149°; C4-C5-O6-H16 81°; C4-C5-C7-C8 -49°; C5-C7-C8-O9 -55°; hydrogen bond O6-H···O9 1.99 Å, 0.00
2: O1-C2-C3-C4 16°; C3-C4-C5-O6 148°; C4-C5-O6-H16 -71°; C4-C5-C7-C8 -177°; C5-C7-C8-O9 75°; hydrogen bond O9-H···O6 2.01 Å, 0.11
3: O1-C2-C3-C4 -16°; C3-C4-C5-O6 71°; C4-C5-O6-H16 -73°; C4-C5-C7-C8 173°; C5-C7-C8-O9 -66°; hydrogen bond O6-H···O1 1.98 Å, 0.32
4: O1-C2-C3-C4 20°; C3-C4-C5-O6 138°; C4-C5-O6-H16 178°; C4-C5-C7-C8 71°; C5-C7-C8-O9 66°; hydrogen bond O9-H···O1 1.93 Å, 1.40
5: O1-C2-C3-C4 10°; C3-C4-C5-O6 39°; C4-C5-O6-H16 -64°; C4-C5-C7-C8 -66°; C5-C7-C8-O9 177°; hydrogen bond O6-H···O1 1.81 Å, 2.18